Geometry and vibrations (calculated, isolated molecules, Å, at the energy minimum)

OC=C=CCl, C3H3ClO

Frequencies (harmonic, cm-1): 102, 168, 308, 433, 483, 616, 758, 791, 901, 1010, 1200, 1269, 1328, 1467, 2020, 3201, 3211, 3817
Zero-point energy: 33.0 kcal/mol
Entropy at 298.15 K (vibrations below 60 cm^-1 counted as 60): 317.7 J/(mol K)
Rotational constants (GHz): 17.303, 1.556, 1.501

8
OC=C=CCl
C -0.47 -0.29 -1.03
Cl 0.80 -0.80 2.57
H -0.26 -1.04 -1.77
H 1.92 0.70 1.10
H -1.74 1.07 -0.63
C 1.06 0.04 1.06
O -1.59 0.43 -1.33
C 0.29 -0.11 0.02

C=C[C@@H](N=C=O)OC, C5H7NO2

Frequencies (harmonic, cm-1): 30, 93, 109, 116, 199, 268, 317, 422, 516, 562, 610, 638, 732, 888, 959, 980, 1009, 1016, 1112, 1152, 1187, 1226, 1313, 1376, 1382, 1450, 1460, 1481, 1501, 1517, 1702, 2302, 3015, 3017, 3087, 3157, 3161, 3185, 3254
Zero-point energy: 73.6 kcal/mol
Entropy at 298.15 K (vibrations below 60 cm^-1 counted as 60): 385.6 J/(mol K)
Rotational constants (GHz): 2.194, 2.056, 1.176

15
C=C[C@@H](N=C=O)OC
C -2.28 -0.31 0.22
C 0.66 0.04 1.94
N 0.51 -0.68 0.98
O 0.83 0.61 2.94
H -0.23 -1.35 -0.80
C -0.00 -0.38 -0.35
H -2.46 -1.22 -0.35
C 0.99 0.36 -1.20
H 0.59 0.68 -2.15
H 2.66 0.29 0.08
C 2.25 0.61 -0.86
H -2.13 -0.57 1.27
H -3.14 0.35 0.13
O -1.17 0.40 -0.31
H 2.90 1.15 -1.54

CC(C)[C@@H]1C[C@@H]2C[C@@H](O)N[C@@H]2[C@H](/C=N\O)C1, C12H22N2O2

Frequencies (harmonic, cm-1): 42, 48, 57, 97, 103, 135, 152, 185, 221, 232, 238, 251, 279, 297, 317, 361, 391, 396, 424, 440, 470, 516, 521, 544, 585, 620, 682, 727, 745, 811, 835, 866, 886, 893, 896, 910, 924, 934, 941, 954, 968, 975, 1010, 1037, 1046, 1068, 1083, 1103, 1112, 1130, 1143, 1179, 1180, 1188, 1216, 1221, 1250, 1259, 1271, 1277, 1298, 1308, 1317, 1330, 1342, 1348, 1359, 1363, 1379, 1388, 1389, 1400, 1406, 1409, 1412, 1422, 1425, 1466, 1489, 1493, 1495, 1502, 1508, 1515, 1518, 1703, 2982, 3008, 3011, 3021, 3030, 3033, 3033, 3035, 3047, 3052, 3063, 3070, 3099, 3106, 3108, 3109, 3112, 3121, 3184, 3519, 3828, 3846
Zero-point energy: 213.1 kcal/mol
Entropy at 298.15 K (vibrations below 60 cm^-1 counted as 60): 531.4 J/(mol K)
Rotational constants (GHz): 0.593, 0.414, 0.275

38
CC(C)[C@@H]1C[C@@H]2C[C@@H](O)N[C@@H]2[C@H](/C=N\O)C1
H -0.82 2.72 0.32
C 0.62 1.22 0.86
C -1.29 -0.64 -0.39
C -2.43 1.40 -1.38
H -0.86 3.85 -2.69
H -0.88 -0.73 -1.40
C -1.71 0.82 -0.15
C 0.78 -2.97 -0.81
H 0.88 -4.05 -0.90
H -0.69 -0.99 1.63
H 2.00 2.72 -0.07
O 2.43 1.40 2.81
N 2.72 2.23 1.71
H -2.32 0.88 0.75
C 0.81 -3.16 1.68
H 0.24 1.24 1.88
H 0.92 -4.24 1.62
C -0.26 -1.12 0.63
C 1.82 2.11 0.81
H -3.13 2.18 -1.10
H -1.16 1.56 -3.18
H 0.45 1.14 -1.76
H -2.97 0.63 -1.94
N -0.07 1.95 -1.45
H 0.29 -2.93 2.62
C -0.49 1.74 -0.05
H 1.81 -2.73 1.74
C 0.98 -0.23 0.55
H 0.26 -2.61 -1.70
H 1.74 -0.55 1.26
H -0.93 -3.13 0.45
O -1.66 3.40 -2.41
H 1.42 -0.30 -0.45
H 1.79 -2.55 -0.81
C 0.04 -2.62 0.48
H -2.18 -1.27 -0.36
C -1.31 2.05 -2.21
H 3.15 1.61 3.41

CC(C)[C@@H]1C[C@H]2C[C@@H](O)N[C@@H]2[C@@H](/C=N\O)C1, C12H22N2O2

Frequencies (harmonic, cm-1): 24, 50, 53, 71, 98, 118, 161, 189, 210, 229, 276, 286, 308, 328, 358, 383, 398, 418, 421, 439, 446, 466, 495, 535, 556, 584, 652, 688, 743, 794, 817, 859, 868, 881, 886, 910, 918, 932, 933, 974, 982, 991, 1019, 1046, 1068, 1087, 1103, 1110, 1122, 1134, 1145, 1155, 1168, 1190, 1195, 1210, 1253, 1268, 1281, 1295, 1298, 1305, 1311, 1331, 1334, 1346, 1349, 1365, 1371, 1380, 1388, 1403, 1404, 1413, 1418, 1423, 1442, 1458, 1488, 1493, 1497, 1499, 1511, 1514, 1532, 1705, 2871, 2999, 3016, 3024, 3026, 3027, 3031, 3036, 3049, 3074, 3091, 3097, 3102, 3104, 3113, 3118, 3119, 3126, 3149, 3549, 3820, 3844
Zero-point energy: 212.9 kcal/mol
Entropy at 298.15 K (vibrations below 60 cm^-1 counted as 60): 532.2 J/(mol K)
Rotational constants (GHz): 0.613, 0.427, 0.279

38
CC(C)[C@@H]1C[C@H]2C[C@@H](O)N[C@@H]2[C@@H](/C=N\O)C1
O -2.65 -2.34 1.34
H 1.62 -3.76 0.54
H 1.14 -3.59 -1.15
H 1.81 3.06 0.61
C 1.07 0.60 -1.20
H 1.19 -1.33 0.89
N -1.11 2.07 1.36
H 1.03 0.81 0.93
H 0.73 3.31 -0.75
C -0.88 -0.96 -0.95
H 3.20 -1.88 -1.34
C 2.93 -1.61 -0.31
N -3.51 -1.32 0.90
C 1.42 -1.71 -0.11
H -0.03 -3.32 0.15
H 2.15 0.69 -1.33
H -1.22 -1.99 -0.93
H -2.07 2.31 1.55
C -0.91 1.22 0.20
H -1.36 -0.49 -1.82
H -3.26 -2.98 1.70
H 3.31 -0.60 -0.13
C 0.60 1.31 0.05
C 1.00 -3.18 -0.14
C 0.65 -0.88 -1.15
H -3.48 0.47 0.05
H -0.92 -0.68 1.20
H 0.03 3.68 2.08
H -1.37 1.64 -0.72
C 0.83 2.81 0.21
C -0.32 3.28 1.13
H 0.87 -1.33 -2.12
O -1.07 4.35 0.57
H 3.45 -2.28 0.36
H -1.27 4.13 -0.35
C -1.36 -0.22 0.31
C -2.85 -0.33 0.42
H 0.61 1.07 -2.07

CN(C)[C@@](N)(O)CCC(=O)O, C6H14N2O3

Frequencies (harmonic, cm-1): 20, 57, 109, 177, 200, 210, 237, 245, 264, 289, 318, 359, 407, 430, 474, 503, 529, 553, 599, 627, 636, 684, 724, 817, 888, 925, 928, 992, 1037, 1071, 1078, 1110, 1122, 1141, 1183, 1194, 1218, 1269, 1282, 1304, 1332, 1356, 1382, 1435, 1438, 1452, 1465, 1469, 1486, 1500, 1509, 1513, 1530, 1664, 1799, 2958, 3005, 3058, 3065, 3084, 3086, 3107, 3113, 3129, 3168, 3491, 3569, 3666, 3768
Zero-point energy: 135.5 kcal/mol
Entropy at 298.15 K (vibrations below 60 cm^-1 counted as 60): 447.8 J/(mol K)
Rotational constants (GHz): 1.742, 0.719, 0.688

25
CN(C)[C@@](N)(O)CCC(=O)O
H 1.70 1.30 3.80
C 0.06 -0.81 -0.50
H -1.75 -1.06 0.62
H 0.54 0.36 -3.00
H 0.01 -1.75 -2.28
H 1.92 0.46 -1.88
C -0.53 0.17 1.85
N 0.06 0.58 -0.93
H -0.76 1.13 1.39
H -0.66 -2.60 -1.08
H 1.75 -0.89 0.46
C 0.82 0.34 2.47
H -1.96 0.90 -0.41
H -1.71 0.62 -2.13
H -0.37 -1.90 1.28
H -1.22 2.16 -1.38
H -1.24 0.04 2.67
H 0.96 1.91 -2.25
C -1.28 1.08 -1.23
C -0.69 -0.96 0.84
N -0.60 -1.67 -1.47
O 1.40 -1.24 -0.37
O 0.79 1.22 3.48
C 0.92 0.83 -2.08
O 1.85 -0.22 2.14

O=C(CO)CCC(=O)c1ccccc1, C11H12O3

Frequencies (harmonic, cm-1): 32, 34, 40, 82, 133, 150, 156, 217, 282, 318, 341, 406, 408, 420, 427, 473, 500, 565, 624, 646, 683, 702, 744, 770, 840, 864, 875, 947, 979, 1000, 1010, 1018, 1018, 1025, 1044, 1052, 1104, 1113, 1158, 1176, 1198, 1203, 1235, 1262, 1280, 1315, 1332, 1351, 1389, 1406, 1453, 1460, 1465, 1484, 1493, 1530, 1630, 1649, 1736, 1773, 3010, 3044, 3048, 3056, 3098, 3111, 3185, 3194, 3202, 3210, 3214, 3726
Zero-point energy: 131.7 kcal/mol
Entropy at 298.15 K (vibrations below 60 cm^-1 counted as 60): 478.7 J/(mol K)
Rotational constants (GHz): 1.890, 0.302, 0.285

26
O=C(CO)CCC(=O)c1ccccc1
H 1.88 -0.96 -0.51
O 0.17 2.19 -1.96
H -1.56 0.26 -3.50
H -0.25 0.68 -4.62
C -1.36 -0.99 3.48
O -1.44 2.26 -4.05
H 1.99 -0.25 1.71
C -0.12 -0.58 1.45
H 1.92 -0.50 4.16
C 0.96 -0.05 -2.24
H 1.92 0.09 -2.75
H -1.19 2.85 -3.33
C 0.11 1.15 -2.58
H 1.60 0.76 -0.35
C 1.18 -0.16 -0.74
C -1.33 -0.85 2.10
C -0.82 1.04 -3.76
H -2.23 -0.94 1.51
C 1.05 -0.46 2.20
C -0.19 -0.87 4.23
C 1.02 -0.60 3.58
H -0.21 -0.97 5.30
C -0.13 -0.43 -0.03
H 0.50 -0.95 -2.64
H -2.30 -1.20 3.98
O -1.16 -0.53 -0.66